# Conformers (calculated, isolated molecules, atoms numbered as in the SMILES, hydrogens last, ±0.004 eV)

## COc1[nH]ncc1/N=C\c1ccccc1

conformer: shape | relative energy (eV)
- 1: C1-O2-C3-N4 -160°; C6-C7-N8-C9 -32°; N8-C9-C10-C11 -45° | 0.000
- 2: C1-O2-C3-N4 138°; C6-C7-N8-C9 133°; N8-C9-C10-C11 -29° | 0.065

## C1=CC(c2cccs2)C=C1

- 1: C2-C3-C4-C5 121° | 0.000
- 2: C2-C3-C4-C5 59° | 0.026

## N=C/C=C/c1ccc([N+](=O)[O-])cc1

- 1: N1-C2-C3-C4 -180°; C3-C4-C5-C6 0°; C7-C8-N9-O10 -179° | 0.000
- 2: N1-C2-C3-C4 -180°; C3-C4-C5-C6 6°; C7-C8-N9-O10 180° | 0.052
- 3: N1-C2-C3-C4 0°; C3-C4-C5-C6 0°; C7-C8-N9-O10 179° | 0.102

## N=C/C=C\c1ccc([N+](=O)[O-])cc1

- 1: N1-C2-C3-C4 -175°; C3-C4-C5-C6 43°; C7-C8-N9-O10 -180° | 0.000
- 2: N1-C2-C3-C4 -172°; C3-C4-C5-C6 41°; C7-C8-N9-O10 0° | 0.041
- 3: N1-C2-C3-C4 180°; C3-C4-C5-C6 90°; C7-C8-N9-O10 -180° | 0.062
- 4: N1-C2-C3-C4 38°; C3-C4-C5-C6 39°; C7-C8-N9-O10 1° | 0.169